## Conformers of NNc1cccc(Cl)c1O, calculated (gas phase, atoms numbered as in the SMILES, hydrogens last, machine-learned potential, ±0.4 kJ/mol)

| conformer | shape | ΔE (kJ/mol) |
| --- | --- | --- |
| 1 | H11-N1-N2-C3 84°; N1-N2-C3-C4 -25°; C7-C9-O10-H17 1° | 0.0 |
| 2 | H11-N1-N2-C3 -148°; N1-N2-C3-C4 24°; C7-C9-O10-H17 -1° | 2.6 |
| 3 | H11-N1-N2-C3 -161°; N1-N2-C3-C4 -139°; C7-C9-O10-H17 164° | 6.6 |
| 4 | H11-N1-N2-C3 83°; N1-N2-C3-C4 127°; C7-C9-O10-H17 1° | 10.6 |
| 5 | H11-N1-N2-C3 80°; N1-N2-C3-C4 -7°; C7-C9-O10-H17 -151° | 18.5 |

17
NNc1cccc(Cl)c1O conformer 1, 0.0 kJ/mol
N 1.17 2.67 -0.19
N 0.07 1.93 0.27
C 0.01 0.57 0.00
C 0.65 -0.04 -1.07
C 0.51 -1.41 -1.31
C -0.27 -2.19 -0.48
C -0.92 -1.58 0.59
Cl -1.90 -2.52 1.67
C -0.79 -0.23 0.85
O -1.39 0.40 1.89
H 1.01 2.93 -1.15
H 2.02 2.10 -0.16
H -0.16 2.16 1.22
H 1.26 0.56 -1.73
H 1.02 -1.86 -2.15
H -0.40 -3.25 -0.65
H -1.88 -0.26 2.40

17
NNc1cccc(Cl)c1O conformer 2, 2.6 kJ/mol
N 2.21 1.76 0.11
N 1.73 0.50 0.53
C 0.48 0.14 0.02
C -0.05 0.65 -1.16
C -1.27 0.19 -1.64
C -1.99 -0.78 -0.95
C -1.46 -1.27 0.24
Cl -2.32 -2.47 1.16
C -0.24 -0.83 0.73
O 0.31 -1.29 1.89
H 3.22 1.70 0.05
H 1.96 2.48 0.77
H 1.81 0.31 1.52
H 0.51 1.40 -1.69
H -1.67 0.59 -2.56
H -2.94 -1.14 -1.30
H -0.31 -1.93 2.28

17
NNc1cccc(Cl)c1O conformer 3, 6.6 kJ/mol
N 0.32 2.35 1.11
N -0.02 1.84 -0.18
C 0.01 0.43 -0.27
C 0.54 -0.18 -1.40
C 0.45 -1.55 -1.58
C -0.16 -2.33 -0.61
C -0.67 -1.73 0.53
Cl -1.43 -2.69 1.75
C -0.61 -0.35 0.72
O -1.15 0.20 1.83
H -0.03 3.29 1.17
H 1.32 2.35 1.26
H 0.56 2.25 -0.91
H 1.02 0.44 -2.15
H 0.86 -2.01 -2.46
H -0.24 -3.40 -0.71
H -0.78 1.10 1.90

17
NNc1cccc(Cl)c1O conformer 4, 10.6 kJ/mol
N -0.35 -2.38 -1.46
N 0.31 -1.13 -1.64
C 0.34 -0.24 -0.56
C 1.54 0.31 -0.11
C 1.56 1.26 0.91
C 0.38 1.66 1.51
C -0.81 1.11 1.06
Cl -2.32 1.61 1.78
C -0.86 0.18 0.03
O -2.03 -0.31 -0.45
H -1.34 -2.21 -1.60
H -0.25 -2.68 -0.49
H 1.24 -1.32 -1.99
H 2.46 -0.02 -0.57
H 2.51 1.67 1.24
H 0.37 2.38 2.31
H -2.75 0.11 0.03